## Reaction thermochemistry (calculated, gas phase, 298.15 K, from a machine-learned potential, ±2 kJ/mol)

| reaction | ΔH (kJ/mol) | ΔG (kJ/mol) |
| --- | --- | --- |
| COP(=O)(O)OCCl + O (water) = COP(=O)(O)O (methyl phosphate) + OCCl | -1 | -8 |
| CN(C)CC=NCC(=O)O + C (methane) = CCN=CCN(C)C + O=CO (formic acid) | 32 | 23 |
| CCCC(O)CC=O + C (methane) = CCCC (butane) + O=CCCO | 27 | 20 |